## Conformers (calculated, gas phase, atoms numbered as in the SMILES, hydrogens last, ±0.004 eV)

### C#C[C@@H](Cc1ccccc1)C(=O)O

conformer: shape, energy above the lowest (eV)
1: C2-C3-C4-C5 -173°; C3-C4-C5-C6 82°; C2-C3-C11-O12 -86°; C3-C11-O13-H23 -178°, 0.000
2: C2-C3-C4-C5 -179°; C3-C4-C5-C6 78°; C2-C3-C11-O12 111°; C3-C11-O13-H23 179°, 0.031
3: C2-C3-C4-C5 -64°; C3-C4-C5-C6 -83°; C2-C3-C11-O12 -108°; C3-C11-O13-H23 -178°, 0.031
4: C2-C3-C4-C5 66°; C3-C4-C5-C6 -87°; C2-C3-C11-O12 175°; C3-C11-O13-H23 -178°, 0.036
5: C2-C3-C4-C5 -65°; C3-C4-C5-C6 94°; C2-C3-C11-O12 -27°; C3-C11-O13-H23 177°, 0.050

### C=C[C@@H](CCl)O/C=C/CN

1: C1-C2-C3-C4 113°; C2-C3-C4-Cl5 -67°; C2-C3-O6-C7 77°; C3-O6-C7-C8 1°; C7-C8-C9-N10 121°, 0.000
2: C1-C2-C3-C4 105°; C2-C3-C4-Cl5 -174°; C2-C3-O6-C7 79°; C3-O6-C7-C8 -2°; C7-C8-C9-N10 115°, 0.006
3: C1-C2-C3-C4 111°; C2-C3-C4-Cl5 -74°; C2-C3-O6-C7 158°; C3-O6-C7-C8 1°; C7-C8-C9-N10 -119°, 0.008
4: C1-C2-C3-C4 112°; C2-C3-C4-Cl5 -75°; C2-C3-O6-C7 158°; C3-O6-C7-C8 1°; C7-C8-C9-N10 -115°, 0.016
5: C1-C2-C3-C4 -123°; C2-C3-C4-Cl5 -68°; C2-C3-O6-C7 159°; C3-O6-C7-C8 154°; C7-C8-C9-N10 122°, 0.037

### C#CNC(=S)NC#CC

1: C2-N3-C4-S5 180°; N3-C4-N6-C7 -180°, 0.000
2: C2-N3-C4-S5 0°; N3-C4-N6-C7 0°, 0.002
3: C2-N3-C4-S5 0°; N3-C4-N6-C7 0°, 0.003
4: C2-N3-C4-S5 -179°; N3-C4-N6-C7 1°, 0.175
5: C2-N3-C4-S5 0°; N3-C4-N6-C7 -180°, 0.260

15
C#CNC(=S)NC#CC conformer 1, 0.000 eV
C 1.232 3.556 0.498
C 1.629 2.464 0.818
N 2.014 1.217 1.142
C 1.326 0.068 0.799
S 1.872 -1.415 1.236
N 0.194 0.320 0.087
C -0.640 -0.650 -0.351
C -1.403 -1.488 -0.754
C -2.311 -2.529 -1.224
H 0.904 4.529 0.227
H 2.855 1.065 1.671
H -0.035 1.282 -0.120
H -2.368 -2.537 -2.310
H -3.312 -2.379 -0.826
H -1.956 -3.503 -0.894

15
C#CNC(=S)NC#CC conformer 2, 0.002 eV
C -1.768 3.423 0.512
C -1.330 2.303 0.528
N -0.809 1.060 0.502
C -1.117 0.096 1.419
S -2.150 0.280 2.680
N -0.460 -1.089 1.185
C 0.400 -1.304 0.167
C 1.159 -1.439 -0.760
C 2.084 -1.639 -1.873
H -2.167 4.405 0.519
H -0.155 0.825 -0.230
H -0.662 -1.821 1.846
H 1.641 -1.306 -2.810
H 2.320 -2.697 -1.970
H 3.014 -1.096 -1.715

15
C#CNC(=S)NC#CC conformer 3, 0.003 eV
C 1.487 -2.165 2.861
C 1.118 -1.642 1.843
N 0.677 -1.016 0.734
C 0.922 -1.465 -0.532
S 1.776 -2.812 -0.914
N 0.368 -0.657 -1.498
C -0.342 0.464 -1.249
C -0.969 1.456 -0.972
C -1.732 2.664 -0.668
H 1.823 -2.641 3.747
H 0.136 -0.170 0.841
H 0.527 -0.959 -2.444
H -2.779 2.543 -0.939
H -1.330 3.519 -1.206
H -1.680 2.882 0.397

15
C#CNC(=S)NC#CC conformer 4, 0.175 eV
C -1.309 1.146 1.589
C -0.886 0.019 1.588
N -0.490 -1.263 1.749
C 0.244 -2.086 0.941
S 0.556 -3.641 1.412
N 0.712 -1.615 -0.246
C 0.579 -0.386 -0.798
C 0.509 0.676 -1.359
C 0.356 1.997 -1.956
H -1.663 2.145 1.548
H -0.775 -1.727 2.597
H 1.238 -2.308 -0.753
H -0.248 2.622 -1.299
H -0.143 1.937 -2.920
H 1.320 2.483 -2.093

### FC(F)(F)OC/N=C/CCl

1: F1-C2-O5-C6 -57°; C2-O5-C6-N7 -167°; O5-C6-N7-C8 1°; N7-C8-C9-Cl10 125°, 0.000
2: F1-C2-O5-C6 56°; C2-O5-C6-N7 165°; O5-C6-N7-C8 -2°; N7-C8-C9-Cl10 124°, 0.000
3: F1-C2-O5-C6 175°; C2-O5-C6-N7 -91°; O5-C6-N7-C8 135°; N7-C8-C9-Cl10 -124°, 0.086
4: F1-C2-O5-C6 178°; C2-O5-C6-N7 -88°; O5-C6-N7-C8 135°; N7-C8-C9-Cl10 -125°, 0.087
5: F1-C2-O5-C6 174°; C2-O5-C6-N7 -92°; O5-C6-N7-C8 137°; N7-C8-C9-Cl10 129°, 0.096

15
FC(F)(F)OC/N=C/CCl conformer 1, 0.000 eV
F 2.971 1.510 0.520
C 2.227 1.250 -0.561
F 2.130 2.354 -1.277
F 2.903 0.345 -1.279
O 0.996 0.836 -0.248
C 0.942 -0.328 0.602
N -0.360 -0.899 0.652
C -1.311 -0.391 -0.015
C -2.660 -1.026 0.042
Cl -3.867 0.190 0.542
H 1.231 -0.037 1.610
H 1.634 -1.079 0.224
H -1.201 0.495 -0.637
H -2.965 -1.383 -0.938
H -2.669 -1.836 0.762

15
FC(F)(F)OC/N=C/CCl conformer 2, 0.000 eV
F 2.496 0.377 2.266
C 2.338 -0.286 1.115
F 3.109 0.330 0.212
F 2.791 -1.515 1.275
O 1.058 -0.350 0.735
C 0.401 0.927 0.598
N -0.822 0.831 -0.124
C -1.199 -0.280 -0.602
C -2.490 -0.353 -1.345
Cl -2.192 -1.009 -2.979
H 0.189 1.317 1.591
H 1.060 1.613 0.068
H -0.626 -1.200 -0.505
H -2.929 0.633 -1.445
H -3.185 -1.034 -0.860

15
FC(F)(F)OC/N=C/CCl conformer 3, 0.086 eV
F -2.760 0.464 2.397
C -1.971 -0.178 1.560
F -0.733 -0.192 2.065
F -2.367 -1.456 1.505
O -2.040 0.427 0.366
C -1.155 -0.080 -0.629
N 0.094 0.642 -0.596
C 1.147 -0.060 -0.658
C 2.487 0.592 -0.654
Cl 3.397 0.072 -2.099
H -1.649 0.128 -1.572
H -1.034 -1.160 -0.502
H 1.133 -1.153 -0.713
H 3.068 0.283 0.211
H 2.384 1.671 -0.680

15
FC(F)(F)OC/N=C/CCl conformer 4, 0.087 eV
F -1.699 -1.964 2.641
C -1.270 -1.603 1.449
F 0.064 -1.684 1.434
F -1.712 -2.498 0.555
O -1.722 -0.366 1.197
C -1.316 0.196 -0.049
N -0.048 0.869 0.092
C 0.806 0.642 -0.816
C 2.139 1.308 -0.779
Cl 2.402 2.182 -2.314
H -2.076 0.937 -0.275
H -1.312 -0.580 -0.820
H 0.619 -0.036 -1.655
H 2.938 0.576 -0.695
H 2.187 2.020 0.036